Proton affinities, computed (gas phase, 298.15 K, ±1.9 kJ/mol)

**C#CCC(C)C(=O)O**

ion formed	atom	proton affinity (kJ/mol)
C#CCC(C)C(O)=[OH+]	O	833.8

**OC1CCC1O**

ion formed	atom	proton affinity (kJ/mol)
OC1CCC1[OH2+]	O	812.9

**N#CC1CCCC(O)N1**

ion formed	atom	proton affinity (kJ/mol)
N#CC1CCCC(O)[NH2+]1	N	887.5
[NH+]#CC1CCCC(O)N1	N	806.2

**NC(=O)CSCO**

ion formed	atom	proton affinity (kJ/mol)
NC(=[OH+])CSCO	O	903.4
NC(=O)C[SH+]CO	S	829.1